Calculated geometry and vibrations (gas phase, Å, at the energy minimum):

**CCC1=CCCC1, C7H12**

Vibrational wavenumbers, cm⁻¹: 87, 146, 205, 209, 278, 404, 440, 592, 649, 764, 826, 839, 883, 906, 927, 968, 995, 1047, 1056, 1090, 1115, 1153, 1167, 1240, 1244, 1284, 1297, 1326, 1336, 1349, 1404, 1421, 1483, 1489, 1496, 1506, 1514, 1515, 1700, 3013, 3016, 3020, 3041, 3042, 3053, 3068, 3077, 3112, 3116, 3120, 3196
Zero-point energy: 4.725 eV
Entropy at 298.15 K (vibrations below 60 cm^-1 counted as 60): 350.5 J/(mol K)
Rotational constants (GHz): 5.888, 1.746, 1.413

19
CCC1=CCCC1 C7H12
C 0.7055 1.1366 -2.3041
C 1.1933 0.8987 -0.8842
C 0.2518 0.1186 -0.0249
C -0.9377 -0.3936 -0.3556
C -1.5557 -1.1750 0.7733
C -0.7083 -0.7514 1.9874
C 0.6159 -0.2429 1.3951
H 0.5421 0.1930 -2.8233
H -0.2357 1.6856 -2.3048
H 1.4321 1.7133 -2.8738
H 1.3959 1.8562 -0.3947
H 2.1549 0.3760 -0.9039
H -1.3956 -0.3108 -1.3315
H -1.4762 -2.2492 0.5815
H -2.6149 -0.9581 0.9132
H -1.2082 0.0710 2.4993
H -0.5714 -1.5541 2.7094
H 1.0241 0.6049 1.9480
H 1.3880 -1.0189 1.3935

**CCC1=CCC[C@H]1Cl, C7H11Cl**

Vibrational wavenumbers, cm⁻¹: 74, 97, 170, 204, 248, 280, 319, 420, 516, 617, 636, 730, 785, 840, 865, 900, 938, 973, 999, 1042, 1068, 1092, 1113, 1157, 1174, 1244, 1258, 1285, 1297, 1311, 1335, 1352, 1406, 1422, 1480, 1486, 1500, 1507, 1515, 1696, 3021, 3039, 3042, 3054, 3057, 3090, 3113, 3116, 3123, 3132, 3201
Zero-point energy: 4.485 eV
Entropy at 298.15 K (vibrations below 60 cm^-1 counted as 60): 378.9 J/(mol K)
Rotational constants (GHz): 2.239, 1.376, 0.967

19
CCC1=CCC[C@H]1Cl C7H11Cl
C 2.1868 0.7699 -1.3157
C 1.2280 -0.3984 -1.1545
C 0.1410 -0.1650 -0.1582
C -0.1086 0.9256 0.5751
C -1.3582 0.7917 1.4003
C -1.6348 -0.7174 1.3450
C -0.9224 -1.1973 0.0836
Cl -2.0522 -1.2327 -1.3401
H 2.6849 1.0023 -0.3747
H 1.6581 1.6632 -1.6461
H 2.9529 0.5406 -2.0540
H 0.7606 -0.6346 -2.1142
H 1.7795 -1.2981 -0.8658
H 0.4850 1.8285 0.5496
H -1.2351 1.1504 2.4217
H -2.1712 1.3674 0.9516
H -2.6893 -0.9789 1.3509
H -1.1558 -1.2018 2.1971
H -0.5493 -2.2156 0.1482

**CCC1=CCC[C@H]1S, C7H12S**

Vibrational wavenumbers, cm⁻¹: 73, 102, 173, 202, 212, 253, 279, 312, 421, 522, 615, 634, 688, 779, 835, 844, 889, 928, 952, 974, 1004, 1048, 1067, 1090, 1113, 1149, 1174, 1239, 1268, 1281, 1295, 1304, 1330, 1346, 1403, 1421, 1485, 1487, 1504, 1507, 1515, 1694, 2693, 3018, 3025, 3041, 3050, 3054, 3070, 3085, 3114, 3122, 3124, 3199
Zero-point energy: 4.712 eV
Entropy at 298.15 K (vibrations below 60 cm^-1 counted as 60): 387.6 J/(mol K)
Rotational constants (GHz): 2.214, 1.374, 0.963

20
CCC1=CCC[C@H]1S C7H12S
C 1.2454 -1.8431 -1.5841
C 1.5031 -0.7475 -0.5624
C 0.2772 -0.0163 -0.1228
C -0.9949 -0.2324 -0.4770
C -1.9514 0.6992 0.2177
C -1.0157 1.7810 0.7787
C 0.3508 1.0913 0.8991
S 0.7223 0.4333 2.5668
H 0.7668 -1.4398 -2.4764
H 0.5949 -2.6156 -1.1750
H 2.1781 -2.3152 -1.8869
H 1.9899 -1.1630 0.3237
H 2.2109 -0.0190 -0.9700
H -1.3189 -1.0095 -1.1548
H -2.7002 1.1152 -0.4558
H -2.4949 0.1778 1.0110
H -1.3501 2.2119 1.7189
H -0.9261 2.5838 0.0453
H 1.1799 1.7767 0.7184
H -0.2671 -0.4687 2.5856

**CCC1=CCC[C@H]1c1ccc(C(F)(F)F)cc1, C14H15F3**

Vibrational wavenumbers, cm⁻¹: 12, 36, 45, 68, 79, 128, 148, 170, 198, 225, 264, 271, 308, 349, 402, 412, 429, 456, 472, 532, 584, 609, 612, 637, 647, 680, 759, 772, 795, 814, 834, 852, 859, 877, 913, 947, 960, 976, 990, 994, 1022, 1037, 1064, 1089, 1091, 1100, 1125, 1168, 1174, 1201, 1203, 1204, 1232, 1248, 1267, 1286, 1291, 1326, 1334, 1339, 1358, 1359, 1365, 1378, 1412, 1451, 1488, 1490, 1507, 1508, 1512, 1557, 1628, 1667, 1698, 3006, 3024, 3029, 3038, 3054, 3078, 3080, 3112, 3114, 3119, 3173, 3176, 3186, 3206, 3209
Zero-point energy: 7.061 eV
Entropy at 298.15 K (vibrations below 60 cm^-1 counted as 60): 525.5 J/(mol K)
Rotational constants (GHz): 1.035, 0.219, 0.206

32
CCC1=CCC[C@H]1c1ccc(C(F)(F)F)cc1 C14H15F3
C 0.9907 2.1336 -2.0273
C -0.4363 1.9134 -1.5267
C -0.5266 1.9657 -0.0356
C -1.2171 2.8412 0.7009
C -0.9909 2.6587 2.1763
C -0.3428 1.2667 2.2439
C 0.2880 1.0393 0.8527
C 0.2817 -0.4020 0.4153
C 1.4672 -1.1197 0.2793
C 1.4572 -2.4510 -0.1229
C 0.2476 -3.0754 -0.3958
C 0.2284 -4.4899 -0.8882
F 1.2829 -5.1890 -0.4536
F -0.8720 -5.1428 -0.4956
F 0.2526 -4.5491 -2.2295
C -0.9482 -2.3738 -0.2669
C -0.9259 -1.0482 0.1379
H 1.6618 1.3648 -1.6444
H 1.3678 3.1037 -1.7044
H 1.0302 2.0956 -3.1148
H -1.1017 2.6665 -1.9507
H -0.7869 0.9403 -1.8806
H -1.8256 3.6343 0.2870
H -1.9071 2.7187 2.7636
H -0.3186 3.4339 2.5550
H -1.1187 0.5158 2.3976
H 0.3822 1.1627 3.0491
H 1.3287 1.3824 0.8545
H 2.4102 -0.6322 0.4906
H 2.3827 -2.9995 -0.2208
H -1.8868 -2.8649 -0.4801
H -1.8547 -0.4999 0.2342